Bond lengths and angles (computed, isolated molecules, atoms numbered as in the SMILES, hydrogens last)

NCC[C@@H](N)CN:

| bond | length (Å) |
| --- | --- |
| N1-C2 | 1.465 |
| C2-C3 | 1.521 |
| C3-C4 | 1.523 |
| C4-N5 | 1.457 |
| C4-C6 | 1.521 |
| C6-N7 | 1.463 |
| N1-H8 | 1.011 |
| N1-H9 | 1.013 |
| C2-H10 | 1.092 |
| C2-H11 | 1.096 |
| C3-H12 | 1.094 |
| C3-H13 | 1.093 |
| C4-H14 | 1.104 |
| N5-H15 | 1.011 |
| N5-H16 | 1.012 |
| C6-H17 | 1.091 |
| C6-H18 | 1.096 |
| N7-H19 | 1.010 |
| N7-H20 | 1.012 |

| angle | value (degrees) |
| --- | --- |
| N1-C2-C3 | 111.8 |
| C2-C3-C4 | 114.9 |
| C3-C4-N5 | 110.7 |
| C3-C4-C6 | 110.5 |
| N5-C4-C6 | 108.0 |
| C4-C6-N7 | 110.2 |

C#CC[C@@H](O)CBr:

| bond | length (Å) |
| --- | --- |
| C1#C2 | 1.205 |
| C2-C3 | 1.460 |
| C3-C4 | 1.527 |
| C4-O5 | 1.411 |
| C4-C6 | 1.514 |
| C6-Br7 | 1.947 |
| C1-H8 | 1.062 |
| C3-H9 | 1.090 |
| C3-H10 | 1.091 |
| C4-H11 | 1.094 |
| O5-H12 | 0.962 |
| C6-H13 | 1.085 |
| C6-H14 | 1.086 |

| angle | value (degrees) |
| --- | --- |
| C1-C2-C3 | 178.5 |
| C2-C3-C4 | 112.5 |
| C3-C4-O5 | 105.7 |
| C3-C4-C6 | 110.5 |
| O5-C4-C6 | 111.7 |
| C4-C6-Br7 | 110.1 |

C#CC[C@@H](O)CC(N)=O:

| bond | length (Å) |
| --- | --- |
| C1#C2 | 1.206 |
| C2-C3 | 1.460 |
| C3-C4 | 1.524 |
| C4-O5 | 1.410 |
| C4-C6 | 1.523 |
| C6-C7 | 1.513 |
| C7-N8 | 1.353 |
| C7=O9 | 1.222 |
| C1-H10 | 1.062 |
| C3-H11 | 1.091 |
| C3-H12 | 1.090 |
| C4-H13 | 1.096 |
| O5-H14 | 0.967 |
| C6-H15 | 1.091 |
| C6-H16 | 1.093 |
| N8-H17 | 1.001 |
| N8-H18 | 1.003 |

| angle | value (degrees) |
| --- | --- |
| C1-C2-C3 | 178.3 |
| C2-C3-C4 | 112.6 |
| C3-C4-O5 | 106.2 |
| C3-C4-C6 | 111.7 |
| O5-C4-C6 | 111.2 |
| C4-C6-C7 | 111.5 |
| C6-C7-N8 | 115.7 |
| C6-C7-O9 | 122.6 |
| N8-C7-O9 | 121.7 |

C#CC[C@@H](O)CCO:

| bond | length (Å) |
| --- | --- |
| C1#C2 | 1.206 |
| C2-C3 | 1.461 |
| C3-C4 | 1.529 |
| C4-O5 | 1.424 |
| C4-C6 | 1.515 |
| C6-C7 | 1.522 |
| C7-O8 | 1.413 |
| C1-H9 | 1.062 |
| C3-H10 | 1.091 |
| C3-H11 | 1.091 |
| C4-H12 | 1.096 |
| O5-H13 | 0.962 |
| C6-H14 | 1.093 |
| C6-H15 | 1.092 |
| C7-H16 | 1.089 |
| C7-H17 | 1.097 |
| O8-H18 | 0.962 |

| angle | value (degrees) |
| --- | --- |
| C1-C2-C3 | 175.6 |
| C2-C3-C4 | 110.8 |
| C3-C4-O5 | 110.3 |
| C3-C4-C6 | 111.8 |
| O5-C4-C6 | 107.8 |
| C4-C6-C7 | 113.2 |
| C6-C7-O8 | 113.0 |

C#CC[C@@H](O)CN=[N+]=[N-]:

| bond | length (Å) |
| --- | --- |
| C1#C2 | 1.206 |
| C2-C3 | 1.460 |
| C3-C4 | 1.529 |
| C4-O5 | 1.413 |
| C4-C6 | 1.517 |
| C6-N7 | 1.469 |
| N7=N8 | 1.236 |
| N8=N9 | 1.132 |
| C1-H10 | 1.062 |
| C3-H11 | 1.090 |
| C3-H12 | 1.091 |
| C4-H13 | 1.096 |
| O5-H14 | 0.962 |
| C6-H15 | 1.087 |
| C6-H16 | 1.091 |

| angle | value (degrees) |
| --- | --- |
| C1-C2-C3 | 176.0 |
| C2-C3-C4 | 110.5 |
| C3-C4-O5 | 111.4 |
| C3-C4-C6 | 111.9 |
| O5-C4-C6 | 106.4 |
| C4-C6-N7 | 112.6 |
| C6-N7-N8 | 114.5 |
| N7-N8-N9 | 172.5 |

C#CC[C@@H](O)CON=O:

| bond | length (Å) |
| --- | --- |
| C1#C2 | 1.205 |
| C2-C3 | 1.460 |
| C3-C4 | 1.522 |
| C4-O5 | 1.414 |
| C4-C6 | 1.514 |
| C6-O7 | 1.434 |
| O7-N8 | 1.429 |
| N8=O9 | 1.168 |
| C1-H10 | 1.062 |
| C3-H11 | 1.091 |
| C3-H12 | 1.089 |
| C4-H13 | 1.096 |
| O5-H14 | 0.961 |
| C6-H15 | 1.089 |
| C6-H16 | 1.089 |

| angle | value (degrees) |
| --- | --- |
| C1-C2-C3 | 178.3 |
| C2-C3-C4 | 112.3 |
| C3-C4-O5 | 106.2 |
| C3-C4-C6 | 111.7 |
| O5-C4-C6 | 110.7 |
| C4-C6-O7 | 109.2 |
| C6-O7-N8 | 109.5 |
| O7-N8-O9 | 110.8 |